## Computed deprotonation enthalpies of CCC(=O)NCCO (isolated molecules, 298.15 K, from a machine-learned potential, ±1.9 kJ/mol)

ion formed	atom	deprotonation enthalpy (kJ/mol)
CCC(=O)[N-]CCO	N	1467.6
C[CH-]C(=O)NCCO	C	1532.7
CCC(=O)NCC[O-]	O	1532.8